**Calculated tautomeric equilibria (gas phase, 298.15 K, machine-learned potential, ±0.9 kJ/mol)**

tautomer A  tautomer B  ΔH (A to B) (kJ/mol)  ΔG (A to B) (kJ/mol)
O=CCCl      OC=CCl      19                    22